Conformers of CO[C@H]1CCC(=O)[C@@H](c2ccccc2)C1 (computed, isolated molecules, atoms numbered as in the SMILES, hydrogens last, ±0.4 kJ/mol)

conformer: shape, energy above the lowest (kJ/mol)
- 1: C1-O2-C3-C4 167°; C6-C8-C9-C10 -122°, 0.00
- 2: C1-O2-C3-C4 74°; C6-C8-C9-C10 -124°, 0.74
- 3: C1-O2-C3-C4 173°; C6-C8-C9-C10 53°, 11.38
- 4: C1-O2-C3-C4 79°; C6-C8-C9-C10 -128°, 11.69